Calculated bonds broken and formed (gas phase, 298.15 K, bond dissociation enthalpies in kJ/mol, ±2 kJ/mol)

[N-]=[N+]=CC(N)=O + CCl -> CC=[N+]=[N-] + NC(=O)Cl; broken C-C in [N-]=[N+]=CC(N)=O 372, C-Cl in CCl 350; formed C-C in CC=[N+]=[N-] 360, C-Cl in NC(=O)Cl 353; ΔH 722 - 713 = 9 kJ/mol

C=CCN=C(C)OC + N -> C=CCN=C(CN)OC + [H][H]; broken C-H in C=CCN=C(C)OC 401, N-H in N 449; formed C-N in C=CCN=C(CN)OC 327, H-H in [H][H] 435; ΔH 850 - 762 = 88 kJ/mol